# Computed conformers (gas phase, atoms numbered as in the SMILES, hydrogens last, ±0.4 kJ/mol)

## CO[C@@H]1SCC[C@H]1S[C@@H](c1csnn1)N(C)c1nnc(C(C)C)s1

conformer  shape                                                                                           relative energy (kJ/mol)
1          C1-O2-C3-S4 -68°; C6-C7-S8-C9 -84°; C7-S8-C9-C10 165°; S8-C9-C10-C11 -141°; S8-C9-N15-C16 -62°  0.00
2          C1-O2-C3-S4 -69°; C6-C7-S8-C9 -88°; C7-S8-C9-C10 177°; S8-C9-C10-C11 49°; S8-C9-N15-C16 156°    8.50
3          C1-O2-C3-S4 -69°; C6-C7-S8-C9 -101°; C7-S8-C9-C10 57°; S8-C9-C10-C11 -130°; S8-C9-N15-C16 -62°  10.98
4          C1-O2-C3-S4 -70°; C6-C7-S8-C9 -94°; C7-S8-C9-C10 -66°; S8-C9-C10-C11 0°; S8-C9-N15-C16 101°     13.33
5          C1-O2-C3-S4 -73°; C6-C7-S8-C9 50°; C7-S8-C9-C10 59°; S8-C9-C10-C11 -127°; S8-C9-N15-C16 -62°    15.35

## CO[C@@H]1SCC[C@@H]2NCNC[C@@H]21

conformer  shape                                                                                                               relative energy (kJ/mol)
1          C1-O2-C3-S4 -72°; O2 on C3 equatorial; N8 on C7 equatorial; C11 on C12 axial; C6 on C7 axial; C3 on C12 equatorial  0.00
2          C1-O2-C3-S4 -71°; hydrogen bond N8-H···O2 2.28 Å                                                                    5.69
3          C1-O2-C3-S4 -69°                                                                                                    13.07
4          C1-O2-C3-S4 -69°                                                                                                    16.35
5          C1-O2-C3-S4 -73°                                                                                                    20.56